Calculated electron affinities of radicals (gas phase, 298.15 K, from a machine-learned potential, ±0.5 kcal/mol)

radical: anion; electron affinity (kcal/mol)
- [CH2]S(=O)(=O)C1=CC(=O)C=CC1=O: [CH2-]S(=O)(=O)C1=CC(=O)C=CC1=O; 67.6